Reaction enthalpies from bond strengths (calculated, isolated molecules, 298.15 K, bond dissociation enthalpies in kJ/mol, from a machine-learned potential, ±2 kJ/mol)

CC(=O)C1CCC(C=O)CC1N + N (ammonia) -> CC(N)=O (acetamide) + NC1CCCC(C=O)C1: ΔH -26 kJ/mol
  broken: C-C in CC(=O)C1CCC(C=O)CC1N 352, N-H in N (ammonia) 449
  formed: C-N in CC(N)=O (acetamide) 410, C-H in NC1CCCC(C=O)C1 417

CC(=O)NC1CC(CO)CCC1CN + C (methane) -> CCN (ethylamine) + CC(=O)NC1CCCC(CO)C1: ΔH 23 kJ/mol
  broken: C-C in CC(=O)NC1CC(CO)CCC1CN 348, C-H in C (methane) 438
  formed: C-C in CCN (ethylamine) 345, C-H in CC(=O)NC1CCCC(CO)C1 418